Computed conformers (gas phase, atoms numbered as in the SMILES, hydrogens last, machine-learned potential, ±0.4 kJ/mol):

CC(C)(C)C(C)(O)O:

conformer,shape,relative energy (kJ/mol)
1,C1-C2-C5-C6 65°; C2-C5-O7-H21 60°; C2-C5-O8-H22 -179°,0.00
2,C1-C2-C5-C6 -180°; C2-C5-O7-H21 -169°; C2-C5-O8-H22 167°,11.62

CC(C)(C)C(O)(O)CBr:

conformer,shape,relative energy (kJ/mol)
1,C1-C2-C5-O6 -55°; C2-C5-O6-H19 172°; C2-C5-O7-H20 72°; C2-C5-C8-Br9 -170°,0.00
2,C1-C2-C5-O6 179°; C2-C5-O6-H19 172°; C2-C5-O7-H20 -172°; C2-C5-C8-Br9 180°,0.21
3,C1-C2-C5-O6 -65°; C2-C5-O6-H19 94°; C2-C5-O7-H20 153°; C2-C5-C8-Br9 -83°,15.61

CC(C)(C)C(O)(O)CC#N:

conformer,shape,relative energy (kJ/mol)
1,C1-C2-C5-O6 -175°; C2-C5-O6-H20 67°; C2-C5-O7-H21 180°; C2-C5-C8-C9 -169°,0.00
2,C1-C2-C5-O6 60°; C2-C5-O6-H20 178°; C2-C5-O7-H21 -179°; C2-C5-C8-C9 -180°,6.32
3,C1-C2-C5-O6 -171°; C2-C5-O6-H20 55°; C2-C5-O7-H21 -172°; C2-C5-C8-C9 -69°,9.39
4,C1-C2-C5-O6 -175°; C2-C5-O6-H20 51°; C2-C5-O7-H21 -167°; C2-C5-C8-C9 75°,10.78

CC(C)(C)C(O)(O)CC(F)(F)F:

conformer,shape,relative energy (kJ/mol)
1,C1-C2-C5-O6 -180°; C2-C5-O6-H22 -64°; C2-C5-O7-H23 -179°; C2-C5-C8-C9 -172°; C5-C8-C9-F10 -164°,0.00
2,C1-C2-C5-O6 -65°; C2-C5-O6-H22 -64°; C2-C5-O7-H23 172°; C2-C5-C8-C9 155°; C5-C8-C9-F10 43°,3.82
3,C1-C2-C5-O6 60°; C2-C5-O6-H22 170°; C2-C5-O7-H23 -169°; C2-C5-C8-C9 -180°; C5-C8-C9-F10 -60°,7.44
4,C1-C2-C5-O6 -69°; C2-C5-O6-H22 -57°; C2-C5-O7-H23 175°; C2-C5-C8-C9 64°; C5-C8-C9-F10 43°,14.13
5,C1-C2-C5-O6 63°; C2-C5-O6-H22 -171°; C2-C5-O7-H23 56°; C2-C5-C8-C9 111°; C5-C8-C9-F10 -56°,16.10

CC(C)(C)C(O)(O)CCO:

conformer,shape,relative energy (kJ/mol)
1,C1-C2-C5-O6 -57°; C2-C5-O6-H20 -72°; C2-C5-O7-H21 -163°; C2-C5-C8-C9 -173°; C5-C8-C9-O10 -64°; hydrogen bond O7-H···O10 1.88 Å,0.00
2,C1-C2-C5-O6 179°; C2-C5-O6-H20 -75°; C2-C5-O7-H21 -163°; C2-C5-C8-C9 -180°; C5-C8-C9-O10 -64°; hydrogen bond O7-H···O10 1.90 Å,1.67
3,C1-C2-C5-O6 -55°; C2-C5-O6-H20 67°; C2-C5-O7-H21 -178°; C2-C5-C8-C9 -156°; C5-C8-C9-O10 -41°; hydrogen bond O7-H···O10 2.03 Å; hydrogen bond O10-H···O6 2.17 Å,3.37

CC(C)(C)C(O)(O)CS(C)(=O)=O:

conformer,shape,relative energy (kJ/mol)
1,C1-C2-C5-O6 59°; C2-C5-O6-H22 -72°; C2-C5-O7-H23 -169°; C2-C5-C8-S9 179°; C5-C8-S9-C10 79°; hydrogen bond O7-H···O12 1.86 Å,0.00
2,C1-C2-C5-O6 -179°; C2-C5-O6-H22 -164°; C2-C5-O7-H23 163°; C2-C5-C8-S9 -180°; C5-C8-S9-C10 -180°; hydrogen bond O6-H···O11 2.02 Å; hydrogen bond O7-H···O12 2.01 Å,13.46
3,C1-C2-C5-O6 62°; C2-C5-O6-H22 69°; C2-C5-O7-H23 -178°; C2-C5-C8-S9 -145°; C5-C8-S9-C10 82°; hydrogen bond O7-H···O11 1.96 Å,15.65
4,C1-C2-C5-O6 61°; C2-C5-O6-H22 174°; C2-C5-O7-H23 76°; C2-C5-C8-S9 177°; C5-C8-S9-C10 154°; hydrogen bond O6-H···O12 1.88 Å,16.21